## Computed conformers (gas phase, atoms numbered as in the SMILES, hydrogens last, ±0.4 kJ/mol)

### CC(C)(C)c1ccnn1C(C)(C)CO

conformer: shape, energy above the lowest (kJ/mol)
1: C1-C2-C5-C6 -131°; N8-N9-C10-C11 -138°; N9-C10-C13-O14 73°; C10-C13-O14-H34 -65°; hydrogen bond O14-H···N8 1.96 Å, 0.0
2: C1-C2-C5-C6 131°; N8-N9-C10-C11 -96°; N9-C10-C13-O14 59°; C10-C13-O14-H34 -73°; hydrogen bond O14-H···N8 2.11 Å, 0.6
3: C1-C2-C5-C6 -120°; N8-N9-C10-C11 -34°; N9-C10-C13-O14 -63°; C10-C13-O14-H34 32°; hydrogen bond O14-H···N8 2.10 Å, 13.3
4: C1-C2-C5-C6 -104°; N8-N9-C10-C11 140°; N9-C10-C13-O14 175°; C10-C13-O14-H34 163°, 18.3

### CC(C)(C)c1ccnn1[C@H](/C=N/O)Nc1ccccc1F

1: C1-C2-C5-C6 -117°; N8-N9-C10-C11 56°; N9-C10-C11-N12 122°; C11-N12-O13-H35 -180°; N9-C10-N14-C15 -139°, 0.0
2: C1-C2-C5-C6 15°; N8-N9-C10-C11 -97°; N9-C10-C11-N12 -142°; C11-N12-O13-H35 180°; N9-C10-N14-C15 -80°, 0.6
3: C1-C2-C5-C6 1°; N8-N9-C10-C11 49°; N9-C10-C11-N12 -129°; C11-N12-O13-H35 -179°; N9-C10-N14-C15 -163°, 7.2
4: C1-C2-C5-C6 -140°; N8-N9-C10-C11 -117°; N9-C10-C11-N12 -129°; C11-N12-O13-H35 179°; N9-C10-N14-C15 -52°, 9.3

### CC(C)(C)c1ccnnc1Cl

1: C1-C2-C5-C6 -119°, 0.0
2: C1-C2-C5-C6 -180°, 16.4

### CC(C)(C)c1ccnnc1NC(=O)c1ccccc1C(F)(F)F

1: C1-C2-C5-C6 -115°; N9-C10-N11-C12 -22°; C10-N11-C12-O13 163°; N11-C12-C14-C15 119°; C18-C19-C20-F21 -98°, 0.0
2: C1-C2-C5-C6 -121°; N9-C10-N11-C12 86°; C10-N11-C12-O13 21°; N11-C12-C14-C15 135°; C18-C19-C20-F21 -105°, 2.2
3: C1-C2-C5-C6 -47°; N9-C10-N11-C12 -113°; C10-N11-C12-O13 -20°; N11-C12-C14-C15 -138°; C18-C19-C20-F21 -14°, 2.7
4: C1-C2-C5-C6 -165°; N9-C10-N11-C12 -114°; C10-N11-C12-O13 -19°; N11-C12-C14-C15 121°; C18-C19-C20-F21 19°, 5.1
5: C1-C2-C5-C6 -117°; N9-C10-N11-C12 9°; C10-N11-C12-O13 166°; N11-C12-C14-C15 -78°; C18-C19-C20-F21 144°, 9.9

### CC(C)(C)c1ccoc1NC(=O)[C@H]1CCC[C@H](/C=N\O)C1

1: C1-C2-C5-C6 9°; O8-C9-N10-C11 -64°; C9-N10-C11-O12 -176°; N10-C11-C13-C14 162°; C16-C17-C18-N19 76°; C11 on C13 equatorial; C18 on C17 axial, 0.0
2: C1-C2-C5-C6 -99°; O8-C9-N10-C11 91°; C9-N10-C11-O12 2°; N10-C11-C13-C14 -115°; C16-C17-C18-N19 161°; C11 on C13 equatorial; C18 on C17 axial, 7.1
3: C1-C2-C5-C6 -7°; O8-C9-N10-C11 -84°; C9-N10-C11-O12 -5°; N10-C11-C13-C14 -11°; C16-C17-C18-N19 160°; C11 on C13 equatorial; C18 on C17 axial, 8.6
4: C1-C2-C5-C6 -72°; O8-C9-N10-C11 104°; C9-N10-C11-O12 11°; N10-C11-C13-C14 103°; C16-C17-C18-N19 80°, 20.7

### CC(C)(C)c1ccoc1NC(=O)[C@H]1CCC[C@@H](/C=N/O)C1

1: C1-C2-C5-C6 -119°; O8-C9-N10-C11 -80°; C9-N10-C11-O12 177°; N10-C11-C13-C14 99°; C16-C17-C18-N19 -119°; C11 on C13 equatorial; C18 on C17 equatorial, 0.0
2: C1-C2-C5-C6 -112°; O8-C9-N10-C11 86°; C9-N10-C11-O12 4°; N10-C11-C13-C14 137°; C16-C17-C18-N19 -118°; C11 on C13 equatorial; C18 on C17 equatorial, 7.7
3: C1-C2-C5-C6 -7°; O8-C9-N10-C11 65°; C9-N10-C11-O12 174°; N10-C11-C13-C14 74°; C16-C17-C18-N19 1°; C11 on C13 equatorial; C18 on C17 equatorial, 9.2
4: C1-C2-C5-C6 167°; O8-C9-N10-C11 102°; C9-N10-C11-O12 9°; N10-C11-C13-C14 -29°; C16-C17-C18-N19 -117°; C11 on C13 equatorial; C18 on C17 equatorial, 12.2
5: C1-C2-C5-C6 -178°; O8-C9-N10-C11 -5°; C9-N10-C11-O12 -178°; N10-C11-C13-C14 159°; C16-C17-C18-N19 -121°; C11 on C13 equatorial; C18 on C17 equatorial, 22.1